Calculated tautomeric equilibria (isolated molecules, 298.15 K, ±1.5 kJ/mol)

tautomer A: tautomer B; ΔH (A to B) (kJ/mol); ΔG (A to B) (kJ/mol)
Sc1cncc(Cl)c1: S=C1C=NC=C(Cl)C1; 110.0; 109.9